Calculated enthalpies of isomers (gas phase, 298.15 K)

**C16H24N5OP (±4 kJ/mol)**

isomer                                                    ΔH relative to the lowest isomer listed (kJ/mol)
CP(C)[C@@]1(C(=O)N[C@H]2CCNc3cncnc32)CN[C@@H]2CC[C@@H]21  21.8
Cc1cnc(C[C@@H](P(C)C)C(C)(C)c2cc(C(N)=O)c[nH]2)nn1        0.0

**C12H9N3O4S2 (±1.3 kJ/mol)**

isomer                                         ΔH relative to the lowest isomer listed (kJ/mol)
O=C(Oc1cccs1)[C@@H]1O[C@H](/C=N\O)Sc2nnccc21   6.2
O=C(Oc1cccs1)[C@@H]1O[C@H](/C=N/O)Sc2nnccc21   4.7
O=C(Oc1cccs1)[C@@H]1O[C@@H](/C=N\O)Sc2nnccc21  0.2
O=C(Oc1cccs1)[C@@H]1O[C@@H](/C=N/O)Sc2nnccc21  0.0

**C3H7NOS (±0.7 kJ/mol)**

isomer     ΔH relative to the lowest isomer listed (kJ/mol)
OCC/N=C/S  3.0
OCC/N=C\S  0.0

**CH4NO2P (±1 kJ/mol)**

isomer               ΔH relative to the lowest isomer listed (kJ/mol)
O=[N+]([O-])CP       31.8
C[P@@H][N+](=O)[O-]  0.0